# Conformers, calculated (isolated molecules, atoms numbered as in the SMILES, hydrogens last, from a machine-learned potential, ±0.004 eV)

## O=[N+]([O-])c1cccc2cc(S)[nH]c12

| conformer | shape | energy above the lowest (eV) |
| --- | --- | --- |
| 1 | O1-N2-C4-C5 1°; C9-C10-S11-H18 -110°; hydrogen bond N12-H···O3 2.16 Å | 0.000 |
| 2 | O1-N2-C4-C5 0°; C9-C10-S11-H18 5°; hydrogen bond N12-H···O3 2.14 Å | 0.055 |

## OCc1cc2cccc(Cl)c2[nH]1

| conformer | shape | energy above the lowest (eV) |
| --- | --- | --- |
| 1 | H13-O1-C2-C3 -59°; O1-C2-C3-C4 127° | 0.000 |
| 2 | H13-O1-C2-C3 170°; O1-C2-C3-C4 144° | 0.043 |
| 3 | H13-O1-C2-C3 55°; O1-C2-C3-C4 20° | 0.085 |

## OCc1cc2ccccc2[nH]1

| conformer | shape | energy above the lowest (eV) |
| --- | --- | --- |
| 1 | H12-O1-C2-C3 -58°; O1-C2-C3-C4 127° | 0.000 |
| 2 | H12-O1-C2-C3 -171°; O1-C2-C3-C4 -145° | 0.048 |
| 3 | H12-O1-C2-C3 52°; O1-C2-C3-C4 20° | 0.096 |

## OCc1cccc2cc(Br)[nH]c12

| conformer | shape | energy above the lowest (eV) |
| --- | --- | --- |
| 1 | H13-O1-C2-C3 -61°; O1-C2-C3-C4 137° | 0.000 |
| 2 | H13-O1-C2-C3 -179°; O1-C2-C3-C4 -179°; hydrogen bond N11-H···O1 2.10 Å | 0.086 |

## OCc1cccc2cc(Cc3ccccc3)[nH]c12

| conformer | shape | energy above the lowest (eV) |
| --- | --- | --- |
| 1 | H19-O1-C2-C3 58°; O1-C2-C3-C4 -137°; C8-C9-C10-C11 131°; C9-C10-C11-C12 110° | 0.000 |
| 2 | H19-O1-C2-C3 -56°; O1-C2-C3-C4 135°; C8-C9-C10-C11 130°; C9-C10-C11-C12 117° | 0.015 |
| 3 | H19-O1-C2-C3 57°; O1-C2-C3-C4 -136°; C8-C9-C10-C11 -1°; C9-C10-C11-C12 92° | 0.034 |

## OCc1cccc2cc(O)[nH]c12

| conformer | shape | energy above the lowest (eV) |
| --- | --- | --- |
| 1 | H13-O1-C2-C3 -59°; O1-C2-C3-C4 136°; C8-C9-O10-H20 -1° | 0.000 |
| 2 | H13-O1-C2-C3 -179°; O1-C2-C3-C4 -143°; C8-C9-O10-H20 4°; hydrogen bond N11-H···O1 2.24 Å | 0.058 |
| 3 | H13-O1-C2-C3 59°; O1-C2-C3-C4 -133°; C8-C9-O10-H20 -143° | 0.094 |
| 4 | H13-O1-C2-C3 -179°; O1-C2-C3-C4 139°; C8-C9-O10-H20 144°; hydrogen bond N11-H···O1 2.23 Å | 0.155 |